## Isomers (calculated, gas phase, 298.15 K)

### C7H10O2 (±0.4 kcal/mol)

isomer,ΔH relative to the lowest isomer listed (kcal/mol)
CC(=O)/C=C/CC(C)=O,0.0
CCC(=O)/C=C/CC=O,7.7
C=C[C@@H](C=O)CC(C)=O,7.9
C/C=C/[C@@H](C=O)C(C)=O,8.6
C=CCCOC(=O)C=C,11.1
CC(=O)C(=O)CC1CC1,14.1
CC/C=C/C(C=O)C=O,17.4
C=CCC(=O)C[C@@H]1CO1,33.9
CO/C=C/[C@@H]1C[C@H]1C=O,36.7
C#C[C@@H]1C[C@@H](CO)CO1,43.2
C#C[C@@H]1C[C@@H](OC)CO1,52.9
C#CC[C@@H]1O[C@H]1COC,69.4

### C9H10S (±0.2 kcal/mol)

isomer,ΔH relative to the lowest isomer listed (kcal/mol)
Cc1ccc(/C=C/S)cc1,0.0
Cc1ccc(/C=C\S)cc1,0.6

### C5H10FNO2 (±0.19 kcal/mol)

isomer,ΔH relative to the lowest isomer listed (kcal/mol)
COC/C(=N\CF)OC,0.0
COC/C(=N/CF)OC,3.1

### C16H31N3O3S2 (±0.3 kcal/mol)

isomer,ΔH relative to the lowest isomer listed (kcal/mol)
CC(C)(C)[C@@H]1SC[C@@H](S(N)(=O)=O)[C@H]1C[C@@]12CCCN[C@H]1[C@H](N)OC2,0.0
CC(C)(C)[C@@H]1SC[C@@H](S(N)(=O)=O)[C@H]1C[C@]12CCCN[C@@H]1[C@H](N)OC2,2.4
CC(C)(C)[C@@H]1SC[C@@H](S(N)(=O)=O)[C@@H]1C[C@@]12CCCN[C@@H]1[C@H](N)OC2,2.8
CC(C)(C)[C@@H]1SC[C@@H](S(N)(=O)=O)[C@@H]1C[C@@]12CCCN[C@H]1[C@@H](N)OC2,9.3